Calculated forces (±0.9 kJ/mol/Å), one bond to hydrogen stretched or pressed. Atoms in the order of the SMILES, hydrogens last

molecule,bond,relaxed length (Å),length (Å),"force on H, away from its neighbour (kJ/mol/Å)",energy above the relaxed shape (kJ/mol)
CO/C=C\c1cccc(S)c1,C8–H19,1.082,0.995,375.8,15.0
O=C[C@@H](CC(F)F)[C@@H]1CO1,C2–H11,1.102,0.970,582.2,33.7
CS[C@@H](N)CCC(=O)O,N4–H14,1.013,1.318,-504.0,105.8
Nc1ccc(CNC(=O)C[N+](=O)[O-])cc1,N1–H17,1.007,0.926,457.5,16.8